Isomers, computed (isolated molecules, 298.15 K)

C13H14O3 (±1.1 kJ/mol):

| isomer | relative enthalpy (kJ/mol) |
| --- | --- |
| COC(=O)C/C=C/c1cccc(C(C)=O)c1 | 0 |
| COC(=O)C/C=C\c1cccc(C(C)=O)c1 | 1 |

C15H24F3N4OP (±1.4 kJ/mol):

| isomer | relative enthalpy (kJ/mol) |
| --- | --- |
| CP(C)[C@@]1(OC(F)(F)F)CCC[C@H](N(CNN)c2ccccn2)C1 | 0 |
| CP(C)[C@@]1(OC(F)(F)F)CCC[C@@H](N(CNN)c2ccccn2)C1 | 12 |

C15H22N4O2Si (±1.3 kJ/mol):

| isomer | relative enthalpy (kJ/mol) |
| --- | --- |
| CC[C@@](O)(C[Si](C)(C)c1cncc(/C=N/O)c1)c1cnc[nH]1 | 0 |
| CC[C@@](O)(C[Si](C)(C)c1cncc(/C=N\O)c1)c1cnc[nH]1 | 11 |

C11H10O2 (±2 kJ/mol):

| isomer | relative enthalpy (kJ/mol) |
| --- | --- |
| C=CCC(=O)c1cccc(C=O)c1 | 0 |
| C=CCC(=O)C(=O)c1ccccc1 | 13 |
| Oc1ccc2cc(C3CC3)oc2c1 | 22 |
| C#Cc1cc(C)cc(C(=O)OC)c1 | 43 |
| C#CCc1cccc(C(=O)OC)c1 | 61 |
| C#CCc1ccc(OC(C)=O)cc1 | 65 |
| COc1ccc(/C=C/C=C=O)cc1 | 82 |
| C#Cc1cccc(C=O)c1OCC | 140 |
| CC(=O)OC1=C[C@@H]1c1ccccc1 | 155 |
| C#C/C=C/[C@@H](O)Oc1ccccc1 | 168 |
| CC(=O)[C@@H]1C=C1Oc1ccccc1 | 201 |
| CC#C[C@@H](C=O)/C=C/c1ccco1 | 213 |

C6H18OSi2 (±1.7 kJ/mol):

| isomer | relative enthalpy (kJ/mol) |
| --- | --- |
| COC[SiH2]C[Si](C)(C)C | 0 |
| C[Si](C)(C)C[C@@H]([SiH3])CO | 6 |

C8H7N3O2S (±3 kJ/mol):

| isomer | relative enthalpy (kJ/mol) |
| --- | --- |
| CSc1nc(C#N)cc(OC(C)=O)n1 | 0 |
| NS(=O)(=O)c1ncc2ccccc2n1 | 10 |
| NS(=O)(=O)c1cc2cnccc2cn1 | 16 |
| NS(=O)(=O)c1cccc2ccnnc12 | 93 |
| CSc1ccc2nc([N+](=O)[O-])[nH]c2c1 | 239 |

C6H14N2 (±0.8 kJ/mol):

| isomer | relative enthalpy (kJ/mol) |
| --- | --- |
| CC[C@@H]1N[C@H]1N(C)C | 0 |
| CC[C@@H]1N[C@@H]1N(C)C | 3 |

C8H12OS2 (±0.9 kJ/mol):

| isomer | relative enthalpy (kJ/mol) |
| --- | --- |
| C=C[C@@H](CC(C)=O)S/C=C\S | 0 |
| C=C[C@@H](CC(C)=O)S/C=C/S | 8 |